## Computed enthalpies of homolysis of COCNC(N)=S (isolated molecules, 298.15 K, from a machine-learned potential, ±0.4 kcal/mol)

{"bond": "C-N", "radicals_formed": "[CH2]OC + [NH]C(N)=S", "enthalpy_of_homolysis_kcal_per_mol": 82.0}
{"bond": "C-O", "radicals_formed": "methoxy radical (C[O]) + [CH2]NC(N)=S", "enthalpy_of_homolysis_kcal_per_mol": 82.8}
{"bond": "C-O", "radicals_formed": "methyl radical ([CH3]) + NC(=S)NC[O]", "enthalpy_of_homolysis_kcal_per_mol": 85.7}
{"bond": "C-N", "radicals_formed": "COC[NH] + N[C]=S", "enthalpy_of_homolysis_kcal_per_mol": 93.5}
{"bond": "C-N", "radicals_formed": "COCN[C]=S + amino radical ([NH2])", "enthalpy_of_homolysis_kcal_per_mol": 94.1}
{"bond": "C-H", "radicals_formed": "CO[CH]NC(N)=S + hydrogen atom ([H])", "enthalpy_of_homolysis_kcal_per_mol": 95.3}
{"bond": "C-H", "radicals_formed": "[CH2]OCNC(N)=S + hydrogen atom ([H])", "enthalpy_of_homolysis_kcal_per_mol": 97.9}
{"bond": "N-H", "radicals_formed": "COCNC([NH])=S + hydrogen atom ([H])", "enthalpy_of_homolysis_kcal_per_mol": 99.0}
{"bond": "N-H", "radicals_formed": "COC[N]C(N)=S + hydrogen atom ([H])", "enthalpy_of_homolysis_kcal_per_mol": 100.8}